Computed bonds broken and formed (gas phase, 298.15 K, bond dissociation enthalpies in kJ/mol, machine-learned potential, ±2 kJ/mol)

NCc1ccc(O)cc1 + [H][H] → N + Cc1ccc(O)cc1; broken N-C in NCc1ccc(O)cc1 304.6, H-H in [H][H] 435.4; formed N-H in N 448.6, C-H in Cc1ccc(O)cc1 372.4; ΔH 740.0 - 821.0 = -81.0 kJ/mol

Nc1ccc(Br)cc1 + O → Nc1ccc(O)cc1 + Br; broken C-Br in Nc1ccc(Br)cc1 347.1, O-H in O 496.4; formed C-O in Nc1ccc(O)cc1 462.2, Br-H in Br 364.7; ΔH 843.5 - 826.9 = 16.6 kJ/mol

Oc1ccc(Br)cc1 + CCl → Cc1cc(O)ccc1Br + Cl; broken C-H in Oc1ccc(Br)cc1 477.1, C-Cl in CCl 349.7; formed C-C in Cc1cc(O)ccc1Br 441.3, H-Cl in Cl 431.1; ΔH 826.8 - 872.4 = -45.6 kJ/mol